Conformers (calculated, isolated molecules, atoms numbered as in the SMILES, hydrogens last, ±0.1 kcal/mol)

O=CC1(Br)CCCCC1:

| conformer | shape | energy above the lowest (kcal/mol) |
| --- | --- | --- |
| 1 | O1-C2-C3-Br4 -123°; C2 on C3 equatorial; Br4 on C3 axial | 0.00 |
| 2 | O1-C2-C3-Br4 -114°; C2 on C3 axial; Br4 on C3 equatorial | 0.03 |
| 3 | O1-C2-C3-Br4 -127° | 5.51 |
| 4 | O1-C2-C3-Br4 -128° | 6.20 |

O=C[C@]1(Br)CCCOC1:

| conformer | shape | energy above the lowest (kcal/mol) |
| --- | --- | --- |
| 1 | O1-C2-C3-Br4 112°; C2 on C3 axial; Br4 on C3 equatorial | 0.00 |
| 2 | O1-C2-C3-Br4 -105°; C2 on C3 axial; Br4 on C3 equatorial | 1.83 |
| 3 | O1-C2-C3-Br4 -123°; C2 on C3 equatorial; Br4 on C3 axial | 1.84 |
| 4 | O1-C2-C3-Br4 -114° | 6.10 |
| 5 | O1-C2-C3-Br4 -124° | 6.85 |

O=C[C@]1(C(F)(F)F)c2ocnc2O[C@@]1(O)F:

| conformer | shape | energy above the lowest (kcal/mol) |
| --- | --- | --- |
| 1 | O1-C2-C3-C4 135°; C2-C3-C4-F5 -53°; O13-C14-O15-H19 49° | 0.00 |
| 2 | O1-C2-C3-C4 -130°; C2-C3-C4-F5 70°; O13-C14-O15-H19 -77°; hydrogen bond O15-H···O1 1.84 Å | 0.14 |
| 3 | O1-C2-C3-C4 -4°; C2-C3-C4-F5 -179°; O13-C14-O15-H19 51° | 1.14 |